## Calculated proton affinities (gas phase, 298.15 K, machine-learned potential, ±0.02 eV)

### O=C(OCCCl)OCc1ccc(C(F)(F)F)cc1

ion formed: atom, proton affinity (eV)
- [OH+]=C(OCCCl)OCc1ccc(C(F)(F)F)cc1: O, 8.666
- O=C(OCCCl)[OH+]Cc1ccc(C(F)(F)F)cc1: O, 7.825
- O=C(OCc1ccc(C(F)(F)F)cc1)[OH+]CCCl: O, 7.803

### CC(C)(C)N1CC1c1ccc([N+](=O)[O-])cc1

- CC(C)(C)[NH+]1CC1c1ccc([N+](=O)[O-])cc1: N, 9.726

### CCc1cc2c(n1C(C)(C)C)OCC2

- CCc1cc2c(n1C(C)(C)C)[OH+]CC2: O, 8.484

### C[Si](C)(C)C(O)C=CC(N)=O

- C[Si](C)(C)C(O)C=CC(N)=[OH+]: O, 9.823

### CC(O)=Cc1ccc(C#N)cc1

- CC(O)=Cc1ccc(C#[NH+])cc1: N, 8.811
- CC([OH2+])=Cc1ccc(C#N)cc1: O, 7.702

### NCN1CCC(Cl)C1

- NC[NH+]1CCC(Cl)C1: N, 10.023
- [NH3+]CN1CCC(Cl)C1: N, 9.745

### COc1ccc(BCB(O)O)cc1

- COc1ccc(BCB(O)[OH2+])cc1: O, 8.423
- C[OH+]c1ccc(BCB(O)O)cc1: O, 8.120

### C=CS(=O)(=O)CCCCl

- C=CS(=O)(=[OH+])CCCCl: O, 8.638

### O=CN1C=CC=CC1

- [OH+]=CN1C=CC=CC1: O, 9.064

### C=CCSC=COc1ccccc1

- C=CC[SH+]C=COc1ccccc1: S, 8.998
- C=CCSC=C[OH+]c1ccccc1: O, 8.429